Conformers, computed (isolated molecules, atoms numbered as in the SMILES, hydrogens last, ±0.1 kcal/mol)

**O=C(O[C@@H](F)C(=O)O)c1nnc(SCCl)c(O)c1C#C/C=N/O**

conformer: shape | relative energy (kcal/mol)
- 1: O1-C2-O3-C4 -6°; C2-O3-C4-F5 -176°; O3-C4-C6-O7 151°; C4-C6-O8-H25 168°; O1-C2-C9-N10 -117°; hydrogen bond O8-H···N22 1.91 Å | 0.00
- 2: O1-C2-O3-C4 -2°; C2-O3-C4-F5 -74°; O3-C4-C6-O7 -144°; C4-C6-O8-H25 176°; O1-C2-C9-N10 -177° | 0.25
- 3: O1-C2-O3-C4 1°; C2-O3-C4-F5 -73°; O3-C4-C6-O7 53°; C4-C6-O8-H25 12°; O1-C2-C9-N10 167° | 0.52
- 4: O1-C2-O3-C4 0°; C2-O3-C4-F5 172°; O3-C4-C6-O7 -13°; C4-C6-O8-H25 178°; O1-C2-C9-N10 -160° | 0.53
- 5: O1-C2-O3-C4 0°; C2-O3-C4-F5 171°; O3-C4-C6-O7 -11°; C4-C6-O8-H25 178°; O1-C2-C9-N10 -164° | 1.33

**O=C(O[C@@H](F)C(=O)O)c1nnc(SCCl)c(O)c1C#C/C=N\O**

- 1: O1-C2-O3-C4 -2°; C2-O3-C4-F5 170°; O3-C4-C6-O7 -8°; C4-C6-O8-H25 178°; O1-C2-C9-N10 -169°; hydrogen bond O17-H···O23 2.07 Å | 0.00
- 2: O1-C2-O3-C4 0°; C2-O3-C4-F5 172°; O3-C4-C6-O7 -13°; C4-C6-O8-H25 178°; O1-C2-C9-N10 -162°; hydrogen bond O17-H···O23 2.09 Å | 0.02
- 3: O1-C2-O3-C4 1°; C2-O3-C4-F5 87°; O3-C4-C6-O7 -113°; C4-C6-O8-H25 -179°; O1-C2-C9-N10 176°; hydrogen bond O17-H···O23 2.05 Å | 0.08
- 4: O1-C2-O3-C4 1°; C2-O3-C4-F5 85°; O3-C4-C6-O7 94°; C4-C6-O8-H25 178°; O1-C2-C9-N10 180°; hydrogen bond O17-H···O23 2.06 Å | 0.23
- 5: O1-C2-O3-C4 -1°; C2-O3-C4-F5 172°; O3-C4-C6-O7 -12°; C4-C6-O8-H25 178°; O1-C2-C9-N10 -162°; hydrogen bond O17-H···O23 2.06 Å | 0.78

**O=C(OC(F)F)[C@@]1(Oc2ccc3c(n2)NCC3)CS1**

- 1: O1-C2-O3-C4 5°; C2-O3-C4-F5 84°; O1-C2-C7-O8 -156°; C2-C7-O8-C9 62°; C7-O8-C9-C10 179° | 0.00
- 2: O1-C2-O3-C4 7°; C2-O3-C4-F5 154°; O1-C2-C7-O8 -154°; C2-C7-O8-C9 63°; C7-O8-C9-C10 175° | 0.49
- 3: O1-C2-O3-C4 -8°; C2-O3-C4-F5 -87°; O1-C2-C7-O8 164°; C2-C7-O8-C9 -65°; C7-O8-C9-C10 -175° | 0.87
- 4: O1-C2-O3-C4 -1°; C2-O3-C4-F5 88°; O1-C2-C7-O8 23°; C2-C7-O8-C9 66°; C7-O8-C9-C10 -178° | 0.98

**O=C(OC(F)F)c1cc(C(F)F)ncc1CCO**

- 1: O1-C2-O3-C4 -13°; C2-O3-C4-F5 89°; O1-C2-C7-C8 -37°; C8-C9-C10-F11 -82°; C14-C15-C16-C17 102° | 0.00
- 2: O1-C2-O3-C4 2°; C2-O3-C4-F5 -85°; O1-C2-C7-C8 -160°; C8-C9-C10-F11 -54°; C14-C15-C16-C17 91° | 0.21
- 3: O1-C2-O3-C4 3°; C2-O3-C4-F5 -154°; O1-C2-C7-C8 136°; C8-C9-C10-F11 -67°; C14-C15-C16-C17 98° | 0.35
- 4: O1-C2-O3-C4 2°; C2-O3-C4-F5 -160°; O1-C2-C7-C8 -166°; C8-C9-C10-F11 -56°; C14-C15-C16-C17 94° | 0.70

**O=C(OC(F)F)c1nncs1**

- 1: O1-C2-O3-C4 1°; C2-O3-C4-F5 -83°; O1-C2-C7-N8 -177° | 0.00
- 2: O1-C2-O3-C4 0°; C2-O3-C4-F5 -156°; O1-C2-C7-N8 -1° | 0.69
- 3: O1-C2-O3-C4 0°; C2-O3-C4-F5 60°; O1-C2-C7-N8 179° | 2.12
- 4: O1-C2-O3-C4 0°; C2-O3-C4-F5 60°; O1-C2-C7-N8 0° | 3.73
- 5: O1-C2-O3-C4 162°; C2-O3-C4-F5 -57°; O1-C2-C7-N8 162° | 4.14

**O=C(O[C@@H](F)NCn1ccc(F)c1)[C@@H]1CC[C@@H]2COO[C@H]2CC1**

- 1: O1-C2-O3-C4 4°; C2-O3-C4-F5 -74°; O3-C4-N6-C7 71°; C4-N6-C7-N8 -67°; N6-C7-N8-C9 -75°; hydrogen bond N6-H···O1 2.15 Å | 0.00
- 2: O1-C2-O3-C4 -5°; C2-O3-C4-F5 159°; O3-C4-N6-C7 -60°; C4-N6-C7-N8 89°; N6-C7-N8-C9 -153° | 0.73
- 3: O1-C2-O3-C4 2°; C2-O3-C4-F5 85°; O3-C4-N6-C7 -53°; C4-N6-C7-N8 -75°; N6-C7-N8-C9 93° | 0.95
- 4: O1-C2-O3-C4 3°; C2-O3-C4-F5 81°; O3-C4-N6-C7 -64°; C4-N6-C7-N8 169°; N6-C7-N8-C9 108° | 1.05
- 5: O1-C2-O3-C4 5°; C2-O3-C4-F5 83°; O3-C4-N6-C7 -178°; C4-N6-C7-N8 -65°; N6-C7-N8-C9 110° | 3.06